## Bond strengths (calculated, isolated molecules, 298.15 K, some bonds left out, ±2 kJ/mol)

### N#CC(=S)Cc1ccncc1

| bond | radicals formed | bond dissociation enthalpy (kJ/mol) |
| --- | --- | --- |
| C-C | N#C[C]=S + [CH2]c1ccncc1 | 292 |
| C-H | N#CC(=S)[CH]c1ccncc1 + [H] (hydrogen atom) | 318 |
| C-C | [CH2]C(=S)C#N + [c]1ccncc1 | 346 |
| C-H | N#CC(=S)Cc1c[c]ncc1 + [H] (hydrogen atom) | 450 |
| C-C | [C]#N + S=[C]Cc1ccncc1 | 459 |
| C-H | N#CC(=S)Cc1[c]cncc1 + [H] (hydrogen atom) | 475 |

### CN(C)C=NO

| bond | radicals formed | bond dissociation enthalpy (kJ/mol) |
| --- | --- | --- |
| N-O | CN(C)C=[N] + [OH] (hydroxyl radical) | 260 |
| C-N | [CH3] (methyl radical) + C[N]C=NO | 282 |
| O-H | CN(C)C=N[O] + [H] (hydrogen atom) | 364 |
| C-H | [CH2]N(C)C=NO + [H] (hydrogen atom) | 384 |
| C-N | C[N]C + [CH]=NO | 389 |
| C-H | CN(C)[C]=NO + [H] (hydrogen atom) | 438 |

### CN(C)N1CCOC(C(C)(C)C)C1

| bond | radicals formed | bond dissociation enthalpy (kJ/mol) |
| --- | --- | --- |
| N-N | C[N]C + CC(C)(C)C1C[N]CCO1 | 240 |
| C-N | [CH3] (methyl radical) + C[N]N1CCOC(C(C)(C)C)C1 | 268 |
| C-C | CN(C)N1C[CH]OCC1 + C[C](C)C (tert-butyl radical) | 359 |
| C-C | C[C](C)C1CN(N(C)C)CCO1 + [CH3] (methyl radical) | 365 |
| C-H | CN(C)N1[CH]C(C(C)(C)C)OCC1 + [H] (hydrogen atom) | 387 |
| C-H | [CH2]N(C)N1CCOC(C(C)(C)C)C1 + [H] (hydrogen atom) | 388 |
| C-H | CN(C)N1[CH]COC(C(C)(C)C)C1 + [H] (hydrogen atom) | 390 |
| C-H | CN(C)N1CCO[C](C(C)(C)C)C1 + [H] (hydrogen atom) | 403 |
| C-H | CN(C)N1C[CH]OC(C(C)(C)C)C1 + [H] (hydrogen atom) | 407 |
| C-H | [CH2]C(C)(C)C1CN(N(C)C)CCO1 + [H] (hydrogen atom) | 426 |

### CS(=O)(=O)C1CC(CN)CCC1S

| bond | radicals formed | bond dissociation enthalpy (kJ/mol) |
| --- | --- | --- |
| C-S | [CH3] (methyl radical) + NCC1CCC(S)C([S](=O)=O)C1 | 292 |
| C-S | C[S](=O)=O + NCC1C[CH]C(S)CC1 | 293 |
| C-S | CS(=O)(=O)C1[CH]CCC(CN)C1 + [SH] (sulfanyl radical) | 305 |
| C-C | CS(=O)(=O)C1C[CH]CCC1S + [CH2]N | 344 |
| C-N | [CH2]C1CCC(S)C(S(C)(=O)=O)C1 + [NH2] (amino radical) | 360 |
| S-H | CS(=O)(=O)C1CC(CN)CCC1[S] + [H] (hydrogen atom) | 365 |
| C-H | CS(=O)(=O)C1CC(CN)CC[C]1S + [H] (hydrogen atom) | 384 |
| C-H | CS(=O)(=O)C1CC([CH]N)CCC1S + [H] (hydrogen atom) | 384 |
| C-H | CS(=O)(=O)[C]1CC(CN)CCC1S + [H] (hydrogen atom) | 396 |
| C-H | CS(=O)(=O)C1C[C](CN)CCC1S + [H] (hydrogen atom) | 410 |
| C-H | CS(=O)(=O)C1[CH]C(CN)CCC1S + [H] (hydrogen atom) | 410 |
| C-H | CS(=O)(=O)C1CC(CN)C[CH]C1S + [H] (hydrogen atom) | 414 |
| C-H | CS(=O)(=O)C1CC(CN)[CH]CC1S + [H] (hydrogen atom) | 417 |
| N-H | CS(=O)(=O)C1CC(C[NH])CCC1S + [H] (hydrogen atom) | 423 |
| C-H | [CH2]S(=O)(=O)C1CC(CN)CCC1S + [H] (hydrogen atom) | 443 |

### Nc1ccc2c(F)c[nH]c2c1

| bond | radicals formed | bond dissociation enthalpy (kJ/mol) |
| --- | --- | --- |
| N-H | Nc1ccc2c(c1)[N]C=C2F + [H] (hydrogen atom) | 353 |
| N-H | [NH]c1ccc2c(F)c[nH]c2c1 + [H] (hydrogen atom) | 367 |
| C-N | [NH2] (amino radical) + Fc1c[nH]c2c[c]ccc12 | 433 |
| C-H | Nc1[c]cc2c(F)c[nH]c2c1 + [H] (hydrogen atom) | 476 |
| C-H | Nc1c[c]c2c(F)c[nH]c2c1 + [H] (hydrogen atom) | 476 |
| C-H | Nc1[c]c2[nH]cc(F)c2cc1 + [H] (hydrogen atom) | 479 |
| C-H | Nc1ccc2c(F)[c][nH]c2c1 + [H] (hydrogen atom) | 491 |
| C-F | Nc1ccc2[c]c[nH]c2c1 + [F] (fluorine atom) | 534 |

### CSCO[N+](=O)[O-]

| bond | radicals formed | bond dissociation enthalpy (kJ/mol) |
| --- | --- | --- |
| N-O | CSC[O] + O=[N+][O-] | 162 |
| C-S | C[S] + [CH2]O[N+](=O)[O-] | 305 |
| C-S | [CH3] (methyl radical) + O=[N+]([O-])OC[S] | 312 |
| C-O | [CH2]SC + [O][N+](=O)[O-] | 313 |
| C-H | [CH2]SCO[N+](=O)[O-] + [H] (hydrogen atom) | 400 |

### CSC1CC(=O)N(S)C1

| bond | radicals formed | bond dissociation enthalpy (kJ/mol) |
| --- | --- | --- |
| N-S | CSC1C[N]C(=O)C1 + [SH] (sulfanyl radical) | 295 |
| C-S | C[S] + O=C1C[CH]CN1S | 296 |
| C-S | [CH3] (methyl radical) + O=C1CC([S])CN1S | 312 |
| S-H | CSC1CC(=O)N([S])C1 + [H] (hydrogen atom) | 314 |
| C-H | CS[C]1CC(=O)N(S)C1 + [H] (hydrogen atom) | 384 |
| C-H | CSC1[CH]N(S)C(=O)C1 + [H] (hydrogen atom) | 391 |
| C-H | [CH2]SC1CC(=O)N(S)C1 + [H] (hydrogen atom) | 394 |
| C-H | CSC1[CH]C(=O)N(S)C1 + [H] (hydrogen atom) | 399 |